Computed proton affinities (gas phase, 298.15 K, from a machine-learned potential, ±1.8 kJ/mol):

**CCC(O)CC(C)C**

ion formed: atom; proton affinity (kJ/mol)
CCC([OH2+])CC(C)C: O; 818.6

**C=CC=CC(=O)[N+](=O)[O-]**

C=CC=CC(=[OH+])[N+](=O)[O-]: O; 787.2

**C#CCC(N)[SiH3]**

C#CCC([NH3+])[SiH3]: N; 917.6

**O=C(CO)OCO**

OCOC(=[OH+])CO: O; 823.8
O=C(CO)[OH+]CO: O; 747.1

**Sc1cccc(S)c1**

Sc1cccc([SH2+])c1: S; 786.4

**CSN1C=CCC1**

CS[NH+]1C=CCC1: N; 906.3
C[SH+]N1C=CCC1: S; 844.4

**CC(C)C(C)O**

CC(C)C(C)[OH2+]: O; 808.3